**Deprotonation enthalpies of C#Cc1cccc(C=CCC(N)=O)c1 (computed, isolated molecules, 298.15 K, from a machine-learned potential, ±0.6 kcal/mol)**

ion formed	atom	deprotonation enthalpy (kcal/mol)
C#Cc1cccc(C=C[CH-]C(N)=O)c1	C	346.3
C#Cc1cccc(C=CCC([NH-])=O)c1	N	353.1
[C-]#Cc1cccc(C=CCC(N)=O)c1	C	363.3